# Conformers, calculated (isolated molecules, atoms numbered as in the SMILES, hydrogens last, ±0.4 kJ/mol)

## C1C[C@@H]2CCSCC[C@@H]2[C@H]2CCSC[C@@H]2C1

{"conformer": "1", "shape": "C9 on C10 equatorial; C16 on C15 equatorial", "energy_above_the_lowest_kj_per_mol": 0.00}
{"conformer": "2", "shape": "C9 on C10 equatorial; C16 on C15 equatorial", "energy_above_the_lowest_kj_per_mol": 4.64}
{"conformer": "3", "shape": "C9 on C10 equatorial; C16 on C15 equatorial", "energy_above_the_lowest_kj_per_mol": 8.26}
{"conformer": "4", "shape": "differs in other angles", "energy_above_the_lowest_kj_per_mol": 15.00}

## C1C[C@@H]2CCSCC[C@H]2[C@H]2CCSC[C@@H]2C1

{"conformer": "1", "shape": "differs in other angles", "energy_above_the_lowest_kj_per_mol": 0.00}
{"conformer": "2", "shape": "differs in other angles", "energy_above_the_lowest_kj_per_mol": 4.49}
{"conformer": "3", "shape": "C9 on C10 equatorial; C16 on C15 equatorial", "energy_above_the_lowest_kj_per_mol": 13.53}
{"conformer": "4", "shape": "differs in other angles", "energy_above_the_lowest_kj_per_mol": 25.49}
{"conformer": "5", "shape": "differs in other angles", "energy_above_the_lowest_kj_per_mol": 28.99}